Deprotonation enthalpies, calculated (isolated molecules, 298.15 K, from a machine-learned potential, ±0.02 eV)

O=[N+]([O-])c1cc(S)on1

{"ion_formed": "O=[N+]([O-])c1cc([S-])on1", "atom": "S", "deprotonation_enthalpy_ev": 13.536}

OB(O)c1ccno1

{"ion_formed": "[O-]B(O)c1ccno1", "atom": "O", "deprotonation_enthalpy_ev": 15.052}

OCc1cc(Cl)on1

{"ion_formed": "[O-]Cc1cc(Cl)on1", "atom": "O", "deprotonation_enthalpy_ev": 15.697}

OCc1cc(F)no1

{"ion_formed": "[O-]Cc1cc(F)no1", "atom": "O", "deprotonation_enthalpy_ev": 15.500}

OCc1cc(O)on1

{"ion_formed": "[O-]c1cc(CO)no1", "atom": "O", "deprotonation_enthalpy_ev": 14.071}
{"ion_formed": "[O-]Cc1cc(O)on1", "atom": "O", "deprotonation_enthalpy_ev": 15.908}

OCc1ccno1

{"ion_formed": "[O-]Cc1ccno1", "atom": "O", "deprotonation_enthalpy_ev": 15.724}

Oc1cc(O)on1

{"ion_formed": "[O-]c1cc(O)no1", "atom": "O", "deprotonation_enthalpy_ev": 14.211}
{"ion_formed": "[O-]c1cc(O)on1", "atom": "O", "deprotonation_enthalpy_ev": 14.879}

Oc1ccon1

{"ion_formed": "[O-]c1ccon1", "atom": "O", "deprotonation_enthalpy_ev": 14.946}

Sc1cc(S)on1

{"ion_formed": "[S-]c1cc(S)no1", "atom": "S", "deprotonation_enthalpy_ev": 14.005}
{"ion_formed": "[S-]c1cc(S)on1", "atom": "S", "deprotonation_enthalpy_ev": 14.355}